**Effects of one substituent, computed (isolated molecules, 298.15 K, from a machine-learned potential, ±2 kJ/mol)**

Bond dissociation enthalpy

substituent: molecule; product; bond dissociation enthalpy (kJ/mol)
- cyclopropyl: CC(=O)CC(=O)c1cccc(C2CC2)c1; CC(=O)CC(=O)c1cc[c]c(C2CC2)c1 + [H]; 467.1
- isopropyl: CC(=O)CC(=O)c1cccc(C(C)C)c1; CC(=O)CC(=O)c1cc[c]c(C(C)C)c1 + [H]; 470.5
- hydroxymethyl: CC(=O)CC(=O)c1cccc(CO)c1; CC(=O)CC(=O)c1cc[c]c(CO)c1 + [H]; 471.0
- methyl: CC(=O)CC(=O)c1cccc(C)c1; CC(=O)CC(=O)c1cc[c]c(C)c1 + [H]; 471.1
- ethyl: CCc1cccc(C(=O)CC(C)=O)c1; CCc1[c]ccc(C(=O)CC(C)=O)c1 + [H]; 471.3
- aminomethyl: CC(=O)CC(=O)c1cccc(CN)c1; CC(=O)CC(=O)c1cc[c]c(CN)c1 + [H]; 471.6
- H: CC(=O)CC(=O)c1ccccc1; CC(=O)CC(=O)c1cc[c]cc1 + [H]; 471.8
- amino: CC(=O)CC(=O)c1cccc(N)c1; CC(=O)CC(=O)c1cc[c]c(N)c1 + [H]; 473.7
- carbamoyl: CC(=O)CC(=O)c1cccc(C(N)=O)c1; CC(=O)CC(=O)c1cc[c]c(C(N)=O)c1 + [H]; 474.2
- acetyl: CC(=O)CC(=O)c1cccc(C(C)=O)c1; CC(=O)CC(=O)c1cc[c]c(C(C)=O)c1 + [H]; 474.2
- methylthio: CSc1cccc(C(=O)CC(C)=O)c1; CSc1[c]ccc(C(=O)CC(C)=O)c1 + [H]; 474.3
- acetamido: CC(=O)CC(=O)c1cccc(NC(C)=O)c1; CC(=O)CC(=O)c1cc[c]c(NC(C)=O)c1 + [H]; 474.5
- bromo: CC(=O)CC(=O)c1cccc(Br)c1; CC(=O)CC(=O)c1cc[c]c(Br)c1 + [H]; 477.6
- formyl: CC(=O)CC(=O)c1cccc(C=O)c1; CC(=O)CC(=O)c1cc[c]c(C=O)c1 + [H]; 478.1
- methoxycarbonyl: COC(=O)c1cccc(C(=O)CC(C)=O)c1; COC(=O)c1[c]ccc(C(=O)CC(C)=O)c1 + [H]; 478.2
- chloro: CC(=O)CC(=O)c1cccc(Cl)c1; CC(=O)CC(=O)c1cc[c]c(Cl)c1 + [H]; 479.4
- cyano: CC(=O)CC(=O)c1cccc(C#N)c1; CC(=O)CC(=O)c1cc[c]c(C#N)c1 + [H]; 479.8
- methylsulfonyl: CC(=O)CC(=O)c1cccc(S(C)(=O)=O)c1; CC(=O)CC(=O)c1cc[c]c(S(C)(=O)=O)c1 + [H]; 482.4
- fluoro: CC(=O)CC(=O)c1cccc(F)c1; CC(=O)CC(=O)c1cc[c]c(F)c1 + [H]; 482.5
- nitro: CC(=O)CC(=O)c1cccc([N+](=O)[O-])c1; CC(=O)CC(=O)c1cc[c]c([N+](=O)[O-])c1 + [H]; 484.1

- 2-furyl: CC(C=O)c1ccco1; [CH3] + O=C[CH]c1ccco1; 281.7
- vinyl: C=CC(C)C=O; C=C[CH]C=O + [CH3]; 291.4
- isopropenyl: C=C(C)C(C)C=O; C=C(C)[CH]C=O + [CH3]; 297.7
- 4-methylphenyl: Cc1ccc(C(C)C=O)cc1; Cc1ccc([CH]C=O)cc1 + [CH3]; 300.2
- phenyl: CC(C=O)c1ccccc1; [CH3] + O=C[CH]c1ccccc1; 302.7
- ethynyl: C#CC(C)C=O; C#C[CH]C=O + [CH3]; 304.3
- 4-nitrophenyl: CC(C=O)c1ccc([N+](=O)[O-])cc1; [CH3] + O=C[CH]c1ccc([N+](=O)[O-])cc1; 304.3
- phenoxy: CC(C=O)Oc1ccccc1; [CH3] + O=C[CH]Oc1ccccc1; 322.1
- cyano: CC(C#N)C=O; [CH3] + N#C[CH]C=O; 326.7
- dihydroxyboryl: CC(C=O)B(O)O; [CH3] + O=C[CH]B(O)O; 327.2
- tert-butyl: CC(C=O)C(C)(C)C; [CH3] + CC(C)(C)[CH]C=O; 329.2
- methyl: CC(C)C=O; [CH3] + C[CH]C=O; 331.1
- acetyl: CC(=O)C(C)C=O; CC(=O)[CH]C=O + [CH3]; 332.4
- benzyl: CC(C=O)Cc1ccccc1; [CH3] + O=C[CH]Cc1ccccc1; 334.3
- allyl: C=CCC(C)C=O; C=CC[CH]C=O + [CH3]; 335.4
- methoxycarbonyl: COC(=O)C(C)C=O; COC(=O)[CH]C=O + [CH3]; 337.0
- carboxy: CC(C=O)C(=O)O; [CH3] + O=C[CH]C(=O)O; 338.0
- 2-oxopropyl: CC(=O)CC(C)C=O; CC(=O)C[CH]C=O + [CH3]; 339.6
- silyl: CC([SiH3])C=O; [CH3] + O=C[CH][SiH3]; 340.2
- trifluoromethyl: CC(C=O)C(F)(F)F; [CH3] + O=C[CH]C(F)(F)F; 363.4

Deprotonation enthalpy

substituent: molecule; product; deprotonation enthalpy (kJ/mol)
- formyl: CC(=O)NCCCCCC=O; CC(=O)NCCCC[CH-]C=O; 1446.3
- acetyl: CC(=O)CCCCCNC(C)=O; CC(=O)[CH-]CCCCNC(C)=O; 1460.6
- carboxy: CC(=O)NCCCCCC(=O)O; CC(=O)NCCCC[CH-]C(=O)O; 1481.8
- methoxycarbonyl: COC(=O)CCCCCNC(C)=O; COC(=O)[CH-]CCCCNC(C)=O; 1487.9
- carbamoyl: CC(=O)NCCCCCC(N)=O; CC(=O)NCCCC[CH-]C(N)=O; 1497.5
- methylsulfonyl: CC(=O)NCCCCCS(C)(=O)=O; CC(=O)NCCCC[CH-]S(C)(=O)=O; 1500.9
- cyano: CC(=O)NCCCCCC#N; CC(=O)NCCCC[CH-]C#N; 1555.4